Calculated conformers (isolated molecules, atoms numbered as in the SMILES, hydrogens last, from a machine-learned potential, ±0.1 kcal/mol)

**COc1nc(C(=O)O)c[nH]1**

conformer: shape, energy above the lowest (kcal/mol)
1: C1-O2-C3-N4 0°; N4-C5-C6-O7 -180°; C5-C6-O8-H14 0°; hydrogen bond O8-H···N4 2.10 Å, 0.00
2: C1-O2-C3-N4 0°; N4-C5-C6-O7 180°; C5-C6-O8-H14 180°, 1.48
3: C1-O2-C3-N4 0°; N4-C5-C6-O7 1°; C5-C6-O8-H14 -180°, 1.86
4: C1-O2-C3-N4 179°; N4-C5-C6-O7 -180°; C5-C6-O8-H14 0°; hydrogen bond O8-H···N4 2.09 Å, 5.54
5: C1-O2-C3-N4 180°; N4-C5-C6-O7 -180°; C5-C6-O8-H14 180°, 7.95

16
COc1nc(C(=O)O)c[nH]1 conformer 1, 0.00 kcal/mol
C 2.0714 -1.6937 0.6298
O 0.8728 -1.4167 1.3611
C 0.0709 -0.5382 0.7691
N 0.2416 0.0757 -0.3672
C -0.8910 0.8721 -0.4993
C -1.0710 1.7359 -1.6776
O -2.0228 2.4472 -1.8533
O -0.0586 1.6603 -2.5590
C -1.7223 0.7182 0.5665
N -1.0914 -0.1963 1.3819
H 2.6491 -0.7820 0.4982
H 2.6175 -2.4111 1.2302
H 1.8281 -2.1115 -0.3441
H 0.5842 1.0294 -2.2024
H -2.6685 1.1657 0.8030
H -1.4101 -0.5550 2.2631

16
COc1nc(C(=O)O)c[nH]1 conformer 2, 1.48 kcal/mol
C -1.8642 -1.1478 1.8630
O -1.7810 0.2058 1.4057
C -0.7954 0.4152 0.5364
N 0.0655 -0.4430 0.0765
C 0.8535 0.3046 -0.7887
C 1.9761 -0.2309 -1.5595
O 2.6509 0.4298 -2.3134
O 2.1878 -1.5406 -1.3477
C 0.4424 1.6058 -0.8272
N -0.6260 1.6693 0.0346
H -0.9420 -1.4318 2.3640
H -2.7006 -1.1694 2.5512
H -2.0345 -1.8174 1.0237
H 2.9416 -1.7718 -1.9043
H 0.8111 2.4517 -1.3757
H -1.1852 2.4706 0.2613

16
COc1nc(C(=O)O)c[nH]1 conformer 3, 1.86 kcal/mol
C 0.5582 0.7386 2.8362
O 0.2970 -0.5388 2.2439
C 0.0896 -0.4836 0.9311
N 0.1006 0.5626 0.1612
C -0.1729 0.0545 -1.0999
C -0.2495 0.9157 -2.2808
O -0.0826 2.1056 -2.3044
O -0.5410 0.1961 -3.3944
C -0.3435 -1.3003 -1.0569
N -0.1717 -1.6416 0.2637
H 1.4431 1.1848 2.3899
H 0.7132 0.5413 3.8902
H -0.2899 1.4020 2.6853
H -0.5656 0.8366 -4.1149
H -0.5628 -2.0179 -1.8244
H -0.2222 -2.5556 0.6741

16
COc1nc(C(=O)O)c[nH]1 conformer 4, 5.54 kcal/mol
C -2.7835 0.6029 -0.6661
O -1.5944 1.2437 -0.2290
C -0.5280 0.4598 -0.0660
N 0.6336 0.9012 0.3183
C 1.4400 -0.2234 0.3585
C 2.8550 -0.1153 0.7575
O 3.6108 -1.0475 0.8131
O 3.2319 1.1372 1.0580
C 0.7501 -1.3380 -0.0050
N -0.5264 -0.8888 -0.2794
H -3.1172 -0.1396 0.0607
H -3.5304 1.3831 -0.7474
H -2.6405 0.1386 -1.6434
H 2.4560 1.7070 0.9394
H 1.0416 -2.3673 -0.0907
H -1.2988 -1.4535 -0.5786

**C(/CO[C@H]1CCCCO1)=N\c1ncnc2cc3cncnc3cc12**

1: N10-C1-C2-O3 -151°; C1-C2-O3-C4 73°; C2-O3-C4-C5 175°; C1-N10-C11-N12 -44°; O3 on C4 equatorial, 0.00
2: N10-C1-C2-O3 124°; C1-C2-O3-C4 -72°; C2-O3-C4-C5 175°; C1-N10-C11-N12 -51°; O3 on C4 equatorial, 0.63
3: N10-C1-C2-O3 160°; C1-C2-O3-C4 93°; C2-O3-C4-C5 176°; C1-N10-C11-N12 40°; O3 on C4 equatorial, 0.71
4: N10-C1-C2-O3 140°; C1-C2-O3-C4 174°; C2-O3-C4-C5 172°; C1-N10-C11-N12 -43°, 3.19
5: N10-C1-C2-O3 143°; C1-C2-O3-C4 -77°; C2-O3-C4-C5 170°; C1-N10-C11-N12 44°, 3.55